Reaction enthalpies from bond strengths (computed, gas phase, 298.15 K, bond dissociation enthalpies in kcal/mol, ±0.6 kcal/mol)

CC1CCN(Cc2ccccc2)C(=O)C1 + hydrogen chloride (Cl) → CC1CCN(Cc2ccccc2Cl)C(=O)C1 + hydrogen ([H][H]): ΔH 14.5 kcal/mol
  broken: C-H in CC1CCN(Cc2ccccc2)C(=O)C1 112.5, Cl-H in hydrogen chloride (Cl) 103.0
  formed: C-Cl in CC1CCN(Cc2ccccc2Cl)C(=O)C1 96.9, H-H in hydrogen ([H][H]) 104.1

CC1CCN(N(C)C)C(=O)C1 + chlorine (ClCl) → CC1CC(=O)N(N(C)C)C(Cl)C1 + hydrogen chloride (Cl): ΔH -33.2 kcal/mol
  broken: C-H in CC1CCN(N(C)C)C(=O)C1 91.3, Cl-Cl in chlorine (ClCl) 57.8
  formed: C-Cl in CC1CC(=O)N(N(C)C)C(Cl)C1 79.3, H-Cl in hydrogen chloride (Cl) 103.0